Conformers (calculated, gas phase, atoms numbered as in the SMILES, hydrogens last, ±0.4 kJ/mol)

**COC(=O)c1cccc(NC(=O)CC=O)c1**

conformer: shape, relative energy (kJ/mol)
1: C1-O2-C3-O4 0°; O2-C3-C5-C6 1°; C8-C9-N10-C11 0°; C9-N10-C11-O12 0°; N10-C11-C13-C14 0°; hydrogen bond N10-H···O15 1.89 Å, 0.0
2: C1-O2-C3-O4 0°; O2-C3-C5-C6 179°; C8-C9-N10-C11 180°; C9-N10-C11-O12 0°; N10-C11-C13-C14 -2°; hydrogen bond N10-H···O15 1.89 Å, 1.8
3: C1-O2-C3-O4 0°; O2-C3-C5-C6 0°; C8-C9-N10-C11 -180°; C9-N10-C11-O12 0°; N10-C11-C13-C14 -1°; hydrogen bond N10-H···O15 1.89 Å, 4.1
4: C1-O2-C3-O4 0°; O2-C3-C5-C6 2°; C8-C9-N10-C11 1°; C9-N10-C11-O12 -1°; N10-C11-C13-C14 119°, 7.5

**COC(=O)c1cccc(NC(=O)CCO)c1**

1: C1-O2-C3-O4 0°; O2-C3-C5-C6 0°; C8-C9-N10-C11 -3°; C9-N10-C11-O12 0°; N10-C11-C13-C14 -173°; hydrogen bond O15-H···O12 2.11 Å, 0.0
2: C1-O2-C3-O4 0°; O2-C3-C5-C6 179°; C8-C9-N10-C11 -1°; C9-N10-C11-O12 -2°; N10-C11-C13-C14 168°; hydrogen bond O15-H···O12 2.08 Å, 1.7
3: C1-O2-C3-O4 0°; O2-C3-C5-C6 -1°; C8-C9-N10-C11 2°; C9-N10-C11-O12 0°; N10-C11-C13-C14 44°; hydrogen bond N10-H···O15 1.97 Å, 2.5
4: C1-O2-C3-O4 0°; O2-C3-C5-C6 179°; C8-C9-N10-C11 178°; C9-N10-C11-O12 -1°; N10-C11-C13-C14 166°; hydrogen bond O15-H···O12 2.07 Å, 3.3
5: C1-O2-C3-O4 0°; O2-C3-C5-C6 -1°; C8-C9-N10-C11 175°; C9-N10-C11-O12 1°; N10-C11-C13-C14 -173°; hydrogen bond O15-H···O12 2.11 Å, 5.7

**COC(=O)c1cccc(NC(=O)CCl)c1**

1: C1-O2-C3-O4 0°; O2-C3-C5-C6 1°; C8-C9-N10-C11 0°; C9-N10-C11-O12 0°; N10-C11-C13-Cl14 2°, 0.0
2: C1-O2-C3-O4 0°; O2-C3-C5-C6 180°; C8-C9-N10-C11 -4°; C9-N10-C11-O12 1°; N10-C11-C13-Cl14 -1°, 1.1
3: C1-O2-C3-O4 0°; O2-C3-C5-C6 -180°; C8-C9-N10-C11 -176°; C9-N10-C11-O12 0°; N10-C11-C13-Cl14 1°, 2.6
4: C1-O2-C3-O4 0°; O2-C3-C5-C6 0°; C8-C9-N10-C11 -177°; C9-N10-C11-O12 -1°; N10-C11-C13-Cl14 1°, 5.0

**COC(=O)c1cccc(NC(=O)CNC(C)=O)c1**

1: C1-O2-C3-O4 0°; O2-C3-C5-C6 -2°; C8-C9-N10-C11 -7°; C9-N10-C11-O12 4°; N10-C11-C13-N14 67°; hydrogen bond N10-H···O17 1.94 Å, 0.0
2: C1-O2-C3-O4 0°; O2-C3-C5-C6 178°; C8-C9-N10-C11 5°; C9-N10-C11-O12 -4°; N10-C11-C13-N14 -67°; hydrogen bond N10-H···O17 1.95 Å, 0.0
3: C1-O2-C3-O4 0°; O2-C3-C5-C6 3°; C8-C9-N10-C11 178°; C9-N10-C11-O12 3°; N10-C11-C13-N14 67°; hydrogen bond N10-H···O17 1.94 Å, 3.5
4: C1-O2-C3-O4 0°; O2-C3-C5-C6 0°; C8-C9-N10-C11 -4°; C9-N10-C11-O12 0°; N10-C11-C13-N14 178°, 8.8
5: C1-O2-C3-O4 0°; O2-C3-C5-C6 179°; C8-C9-N10-C11 -1°; C9-N10-C11-O12 0°; N10-C11-C13-N14 -178°, 10.0

**COC(=O)c1cccc(NC(=O)CSC)c1**

1: C1-O2-C3-O4 0°; O2-C3-C5-C6 -1°; C8-C9-N10-C11 3°; C9-N10-C11-O12 0°; N10-C11-C13-S14 -28°, 0.0
2: C1-O2-C3-O4 0°; O2-C3-C5-C6 -178°; C8-C9-N10-C11 0°; C9-N10-C11-O12 0°; N10-C11-C13-S14 27°, 1.2
3: C1-O2-C3-O4 0°; O2-C3-C5-C6 -178°; C8-C9-N10-C11 -178°; C9-N10-C11-O12 0°; N10-C11-C13-S14 -28°, 2.8
4: C1-O2-C3-O4 0°; O2-C3-C5-C6 1°; C8-C9-N10-C11 -176°; C9-N10-C11-O12 1°; N10-C11-C13-S14 30°, 5.5

**COC(=O)c1cccc(NC(=O)C[N+](=O)[O-])c1**

1: C1-O2-C3-O4 0°; O2-C3-C5-C6 0°; C8-C9-N10-C11 1°; C9-N10-C11-O12 1°; N10-C11-C13-N14 36°; hydrogen bond N10-H···O15 2.00 Å, 0.0
2: C1-O2-C3-O4 0°; O2-C3-C5-C6 -180°; C8-C9-N10-C11 0°; C9-N10-C11-O12 2°; N10-C11-C13-N14 36°; hydrogen bond N10-H···O16 1.99 Å, 0.5
3: C1-O2-C3-O4 0°; O2-C3-C5-C6 179°; C8-C9-N10-C11 -179°; C9-N10-C11-O12 -2°; N10-C11-C13-N14 -37°; hydrogen bond N10-H···O15 1.99 Å, 1.8
4: C1-O2-C3-O4 0°; O2-C3-C5-C6 -1°; C8-C9-N10-C11 -175°; C9-N10-C11-O12 1°; N10-C11-C13-N14 36°; hydrogen bond N10-H···O16 2.00 Å, 4.0